Proton affinities, calculated (gas phase, 298.15 K, ±0.02 eV)

C=C(C)C=C(Oc1ccccc1)C1CC1

| ion formed | atom | proton affinity (eV) |
| --- | --- | --- |
| C=C(C)C=C([OH+]c1ccccc1)C1CC1 | O | 8.528 |

C=C(C1CC1)C1CO1

| ion formed | atom | proton affinity (eV) |
| --- | --- | --- |
| C=C(C1CC1)C1C[OH+]1 | O | 8.437 |

C=C(C1CC1)P(C)C

| ion formed | atom | proton affinity (eV) |
| --- | --- | --- |
| C=C(C1CC1)[PH+](C)C | P | 10.014 |